Relaxed molecules, calculated positions (bohr). Atoms in no particular order

| atom | x (bohr) | y (bohr) | z (bohr) |
| --- | --- | --- | --- |
| Si1 | 1.355 | -1.119 | 1.219 |
| C2 | -1.082 | -3.132 | 2.772 |
| O3 | -2.827 | -2.279 | -3.718 |
| C4 | -3.363 | 3.568 | -3.356 |
| C5 | 2.347 | 1.523 | 3.330 |
| H6 | -1.983 | 3.310 | 0.427 |
| H7 | 3.565 | -4.548 | -1.044 |
| H8 | 3.640 | 2.805 | 2.364 |
| C9 | -0.154 | 0.389 | -1.718 |
| H10 | -3.726 | 2.395 | -4.999 |
| H11 | 0.740 | 2.622 | 4.002 |
| H12 | 3.322 | 0.770 | 4.983 |
| H13 | -0.308 | -4.031 | 4.456 |
| H14 | 5.506 | -1.855 | -0.791 |
| H15 | -3.994 | 0.826 | -0.506 |
| H16 | -2.722 | -2.025 | 3.348 |
| Cl17 | -1.060 | 5.866 | -4.292 |
| H18 | 1.384 | 1.468 | -2.585 |
| C19 | -2.435 | 2.028 | -1.122 |
| C20 | 4.134 | -3.020 | 0.214 |
| H21 | -5.060 | 4.618 | -2.881 |
| N22 | -0.618 | -1.713 | -3.449 |
| H23 | -1.733 | -4.619 | 1.503 |
| H24 | 5.080 | -3.845 | 1.849 |

Bonds of each atom but hydrogen, with their lengths:
Si1: C2 3.522, C5 3.524, C9 3.630, C20 3.514
C2: Si1 3.522, H13 2.060, H16 2.061, H23 2.060
O3: N22 2.296
C4: H10 2.051, Cl17 3.385, C19 2.868, H21 2.051
C5: Si1 3.524, H8 2.061, H11 2.060, H12 2.062
C9: Si1 3.630, H18 2.069, C19 2.871, N22 2.762
Cl17: C4 3.385
C19: C4 2.868, H6 2.061, C9 2.871, H15 2.063
C20: Si1 3.514, H7 2.059, H14 2.061, H24 2.061
N22: O3 2.296, C9 2.762

Double bond: O3=N22

SMILES: C[Si](C)(C)[C@H](CCCl)N=O

Atoms in the order of the SMILES: C20, Si1, C2, C5, C9, C19, C4, Cl17, N22, O3


| atom | x (bohr) | y (bohr) | z (bohr) |
| --- | --- | --- | --- |
| H1 | -3.153 | -1.776 | -0.839 |
| H2 | -1.310 | 3.587 | -0.162 |
| C3 | 2.187 | -0.800 | 2.083 |
| C4 | -1.158 | -1.433 | -1.145 |
| N5 | -0.158 | 4.013 | 3.555 |
| C6 | 0.096 | -0.004 | 0.921 |
| H7 | 2.166 | -3.724 | -2.276 |
| H8 | -3.173 | 2.026 | 2.050 |
| H9 | -0.088 | 3.038 | 5.198 |
| H10 | 3.075 | 0.307 | 3.552 |
| C11 | -0.455 | -0.868 | -3.854 |
| H12 | -1.942 | -0.799 | -5.248 |
| H13 | 1.640 | 4.508 | 3.135 |
| H14 | -0.853 | -5.014 | -3.292 |
| C15 | 0.201 | -3.375 | -2.691 |
| C16 | -1.210 | 2.454 | 1.561 |
| H17 | 1.079 | 0.447 | -4.145 |
| H18 | 3.056 | -2.582 | 1.600 |

Bonds of each atom but hydrogen, with their lengths:
C3: C6 2.521, H10 2.043, H18 2.041
C4: H1 2.047, C6 2.808, C11 2.855, C15 2.830
N5: H9 1.912, H13 1.912, C16 2.741
C6: C3 2.521, C4 2.808, C16 2.856
C11: C4 2.855, H12 2.039, C15 2.840, H17 2.041
C15: C4 2.830, H7 2.038, C11 2.840, H14 2.039
C16: H2 2.065, N5 2.741, C6 2.856, H8 2.068

Double bond: C3=C6

SMILES: C=C(CN)C1CC1

Atoms in the order of the SMILES: C3, C6, C16, N5, C4, C15, C11